Calculated geometry and vibrations (gas phase, Å, at the energy minimum):

Cc1cc(C[C@H](O)/C=N/c2cc[nH]n2)ccc1C(C)(C)C, C17H23N3O:

44
Cc1cc(C[C@H](O)/C=N/c2cc[nH]n2)ccc1C(C)(C)C C17H23N3O
H -0.892 -0.453 -3.874
H 3.895 -1.464 2.759
H -4.219 3.012 2.394
H 0.344 -0.507 2.860
H -1.394 -1.079 -1.528
H 0.183 2.860 -2.200
C -2.729 3.197 0.732
C -1.733 1.658 -2.357
N -4.017 1.451 0.969
H -1.948 -1.627 0.522
C 0.086 -1.282 -0.012
H -0.873 -1.666 1.910
H 2.454 0.438 -2.561
C 3.534 -1.185 1.769
C 0.465 -0.284 -2.222
H -2.233 4.142 0.851
N -1.560 2.344 -1.300
H -2.614 1.033 -2.512
C -2.507 2.236 -0.275
H 0.677 0.235 -4.293
C -0.659 1.640 -3.401
H 0.712 -3.070 2.262
C -0.959 -1.934 0.862
H 2.148 -3.510 1.339
N -3.287 1.166 -0.122
C -0.353 -0.902 -1.282
H 3.283 -0.236 -0.384
C 1.432 -1.045 0.347
H 4.042 -1.812 1.036
C 1.763 -2.844 2.111
H 1.673 0.599 2.540
H -0.906 -3.021 0.795
C 1.786 -0.055 -1.867
H 1.850 -0.665 3.764
H -1.105 1.911 -4.365
C 2.249 -0.437 -0.613
C 1.426 -0.435 2.785
C -0.096 0.209 -3.524
O 0.359 2.556 -3.101
C 2.015 -1.380 1.727
C -3.720 2.652 1.513
H 2.285 -3.069 3.043
H -4.673 0.771 1.305
H 3.820 -0.148 1.598

Vibrational wavenumbers, cm⁻¹: 13, 21, 33, 51, 68, 83, 102, 129, 154, 164, 187, 223, 238, 247, 252, 258, 284, 302, 333, 348, 370, 374, 386, 395, 423, 445, 467, 479, 493, 500, 517, 557, 571, 611, 640, 660, 698, 726, 737, 769, 776, 835, 843, 859, 870, 883, 903, 917, 942, 945, 950, 958, 959, 972, 999, 1008, 1025, 1034, 1048, 1049, 1063, 1070, 1102, 1106, 1132, 1168, 1205, 1212, 1224, 1233, 1243, 1262, 1272, 1297, 1299, 1313, 1323, 1333, 1353, 1384, 1392, 1396, 1400, 1416, 1431, 1445, 1460, 1481, 1483, 1489, 1490, 1493, 1505, 1509, 1511, 1513, 1519, 1534, 1544, 1561, 1615, 1662, 1703, 3012, 3030, 3032, 3037, 3041, 3042, 3086, 3098, 3100, 3100, 3106, 3108, 3114, 3132, 3148, 3156, 3164, 3184, 3224, 3268, 3288, 3688, 3700
Zero-point energy: 236.0 kcal/mol
Entropy at 298.15 K (vibrations below 60 cm^-1 counted as 60): 615.4 J/(mol K)
Rotational constants (GHz): 0.389, 0.232, 0.173

Cc1cc(C[C@H](O)/C=N\c2cc[nH]n2)ccc1C(C)(C)C, C17H23N3O:

44
Cc1cc(C[C@H](O)/C=N\c2cc[nH]n2)ccc1C(C)(C)C C17H23N3O
C -3.911 2.863 -0.205
C 0.986 -1.879 0.362
H 3.430 -0.748 -2.773
H -3.427 5.606 1.296
C 2.779 -3.217 -1.830
H 2.055 0.614 -1.660
C 2.495 -1.167 -3.145
H 0.078 -3.516 1.387
H -0.130 -1.730 -2.997
H -1.813 3.299 3.282
C 0.774 -3.360 0.565
H -4.231 2.170 -0.961
H 1.519 1.962 0.276
C -3.296 2.555 1.027
C 1.814 -2.054 -2.098
C 0.517 -2.568 -2.739
C 0.679 -1.072 1.461
H 1.709 -3.855 0.832
N -3.483 4.665 0.955
H -0.044 -3.230 -2.084
H 3.678 -2.857 -1.328
C 1.663 0.112 -0.790
C -1.982 1.000 2.134
H 0.748 -3.116 -3.654
H 1.852 -0.350 -3.472
C 1.358 0.892 0.316
H -4.396 4.921 -0.941
H 2.341 -4.002 -1.223
H 0.292 -1.553 2.352
N -3.066 1.268 1.515
C 0.851 0.307 1.470
H 1.244 1.858 2.903
H 0.303 0.514 3.535
H 0.374 -3.866 -0.307
H -1.901 -0.009 2.533
C 1.488 -1.277 -0.813
O -1.074 2.727 3.536
C -4.003 4.234 -0.214
C 0.459 1.143 2.657
H 2.724 -1.774 -4.021
C -0.815 1.930 2.394
N -3.043 3.659 1.734
H 3.078 -3.664 -2.779
H -0.675 2.563 1.510

Vibrational wavenumbers, cm⁻¹: 17, 20, 40, 49, 74, 83, 108, 143, 163, 183, 188, 229, 242, 245, 256, 267, 273, 307, 324, 354, 365, 380, 388, 399, 415, 448, 473, 481, 496, 541, 556, 580, 602, 628, 642, 656, 685, 715, 740, 749, 770, 782, 843, 852, 872, 879, 906, 937, 943, 945, 950, 960, 963, 974, 1000, 1018, 1046, 1048, 1058, 1062, 1067, 1090, 1101, 1105, 1110, 1167, 1198, 1208, 1219, 1232, 1243, 1260, 1291, 1293, 1295, 1316, 1327, 1353, 1357, 1378, 1397, 1400, 1414, 1418, 1432, 1444, 1456, 1484, 1490, 1490, 1493, 1497, 1503, 1504, 1510, 1514, 1518, 1535, 1543, 1562, 1611, 1662, 1697, 3016, 3031, 3034, 3038, 3048, 3050, 3100, 3101, 3102, 3110, 3110, 3112, 3114, 3135, 3151, 3158, 3164, 3167, 3225, 3269, 3289, 3681, 3690
Zero-point energy: 236.4 kcal/mol
Entropy at 298.15 K (vibrations below 60 cm^-1 counted as 60): 612.1 J/(mol K)
Rotational constants (GHz): 0.557, 0.146, 0.133

Cc1cc(CC(O)O)n(/C=N/[C@H]2CCC[C@@H]3CNC[C@H](O)[C@@H]32)n1, C16H26N4O3:

49
Cc1cc(CC(O)O)n(/C=N/[C@H]2CCC[C@@H]3CNC[C@H](O)[C@@H]32)n1 C16H26N4O3
N -1.790 2.727 2.221
N -0.162 0.489 0.039
H -4.789 1.370 2.131
N -1.660 1.666 1.376
C 4.074 -0.225 -0.260
H 3.375 0.952 -1.932
H -2.766 4.403 3.851
O 0.113 -1.931 -1.735
C -3.054 2.713 2.605
C -3.753 1.633 2.007
N 2.509 -3.375 -1.713
H -4.009 3.283 4.428
H -0.749 -1.523 -1.591
C 3.524 1.062 -0.855
H 2.051 -3.562 -2.593
H 2.602 -1.391 -2.493
H 4.158 -2.150 -2.137
H -4.350 4.346 3.068
C 1.668 -1.082 0.010
H 2.360 1.498 0.890
C 1.499 -3.491 -0.659
C 0.707 -2.208 -0.474
H 1.974 -3.761 0.287
O -4.213 0.673 -1.556
H -2.176 -0.920 0.532
H -2.251 0.892 -1.351
C -0.390 1.441 0.836
C 2.197 1.397 -0.188
C -3.575 3.746 3.543
H 1.624 -1.062 1.104
C 3.121 -1.409 -0.401
H 3.485 -2.183 0.280
H -3.929 -0.716 0.599
H 0.824 -4.302 -0.926
H 1.810 2.352 -0.551
C 1.192 0.293 -0.478
C 3.130 -2.041 -1.787
H 5.035 -0.483 -0.710
H 4.234 1.877 -0.714
C -2.997 0.132 -1.125
H 1.077 0.225 -1.563
H 4.262 -0.052 0.804
C -2.988 -0.219 0.356
O -2.700 -1.067 -1.813
H -2.790 -0.886 -2.753
H -4.913 0.062 -1.311
H -0.074 -2.356 0.276
C -2.837 0.977 1.227
H 0.313 2.187 1.197

Vibrational wavenumbers, cm⁻¹: 24, 44, 65, 74, 80, 87, 92, 100, 118, 140, 167, 197, 202, 218, 231, 252, 269, 299, 306, 333, 342, 357, 368, 376, 395, 430, 439, 441, 472, 477, 484, 503, 529, 559, 585, 613, 643, 652, 670, 707, 735, 775, 802, 812, 814, 851, 862, 890, 900, 903, 906, 928, 944, 987, 988, 997, 1006, 1011, 1035, 1044, 1058, 1067, 1074, 1079, 1084, 1089, 1113, 1123, 1144, 1158, 1165, 1174, 1178, 1200, 1225, 1231, 1247, 1258, 1268, 1275, 1279, 1285, 1311, 1322, 1336, 1336, 1344, 1347, 1355, 1369, 1379, 1382, 1383, 1391, 1399, 1400, 1412, 1422, 1424, 1429, 1444, 1461, 1465, 1480, 1488, 1493, 1497, 1500, 1501, 1503, 1507, 1523, 1534, 1622, 1723, 2994, 3003, 3008, 3015, 3028, 3030, 3032, 3042, 3044, 3048, 3052, 3056, 3066, 3070, 3083, 3103, 3104, 3113, 3132, 3143, 3147, 3254, 3555, 3747, 3807, 3817
Zero-point energy: 267.7 kcal/mol
Entropy at 298.15 K (vibrations below 60 cm^-1 counted as 60): 638.6 J/(mol K)
Rotational constants (GHz): 0.425, 0.156, 0.127